## Effects of one substituent (computed, isolated molecules, 298.15 K, from a machine-learned potential, ±3 kJ/mol)

### Addition of bromine to the C=C bond with BrBr

4-methoxyphenyl: COc1ccc(C2=CC2C)cc1; COc1ccc(C2(Br)C(C)C2Br)cc1; -187.3
4-cyanophenyl: CC1C=C1c1ccc(C#N)cc1; CC1C(Br)C1(Br)c1ccc(C#N)cc1; -186.3
fluoro: CC1C=C1F; CC1C(Br)C1(F)Br; -211.3
H: CC1C=C1; CC1C(Br)C1Br; -208.4
phenoxy: CC1C=C1Oc1ccccc1; CC1C(Br)C1(Br)Oc1ccccc1; -207.9
methyl: CC1=CC1C; CC1C(Br)C1(C)Br; -203.8
acetyl: CC(=O)C1=CC1C; CC(=O)C1(Br)C(C)C1Br; -203.2
4-aminophenyl: CC1C=C1c1ccc(N)cc1; CC1C(Br)C1(Br)c1ccc(N)cc1; -187.3

### Addition of methanol to the carbonyl group with CO

substituent: molecule; product; reaction enthalpy (kJ/mol)
phenyl: O=C(O)CC(=O)c1ccccc1; COC(O)(CC(=O)O)c1ccccc1; -48.0
2-hydroxyethyl: O=C(O)CC(=O)CCO; COC(O)(CCO)CC(=O)O; -39.6
propynyl: CC#CC(=O)CC(=O)O; CC#CC(O)(CC(=O)O)OC; -42.4
4-methoxyphenyl: COc1ccc(C(=O)CC(=O)O)cc1; COc1ccc(C(O)(CC(=O)O)OC)cc1; -41.5
propargyl: C#CCC(=O)CC(=O)O; C#CCC(O)(CC(=O)O)OC; -57.5
4-cyanophenyl: N#Cc1ccc(C(=O)CC(=O)O)cc1; COC(O)(CC(=O)O)c1ccc(C#N)cc1; -36.2
H: O=CCC(=O)O; COC(O)CC(=O)O; -66.3
hydroxymethyl: O=C(O)CC(=O)CO; COC(O)(CO)CC(=O)O; -49.6
4-aminophenyl: Nc1ccc(C(=O)CC(=O)O)cc1; COC(O)(CC(=O)O)c1ccc(N)cc1; -37.1
isopropenyl: C=C(C)C(=O)CC(=O)O; C=C(C)C(O)(CC(=O)O)OC; -44.3
4-methylphenyl: Cc1ccc(C(=O)CC(=O)O)cc1; COC(O)(CC(=O)O)c1ccc(C)cc1; -36.6
cyanomethyl: N#CCC(=O)CC(=O)O; COC(O)(CC#N)CC(=O)O; -57.8
2-furyl: O=C(O)CC(=O)c1ccco1; COC(O)(CC(=O)O)c1ccco1; -42.3

### Proton affinity

substituent: molecule; product; proton affinity (kJ/mol)
methylthio: CSCC(=O)CSC; CSCC(=[OH+])CSC; 856.5
H: CSCC(C)=O; CSCC(C)=[OH+]; 841.3
methyl: CCC(=O)CSC; CCC(=[OH+])CSC; 849.8
carboxy: CSCC(=O)CC(=O)O; CSCC(=[OH+])CC(=O)O; 867.0
ethyl: CCCC(=O)CSC; CCCC(=[OH+])CSC; 849.5
hydroxy: CSCC(=O)CO; CSCC(=[OH+])CO; 845.6
cyclopropyl: CSCC(=O)CC1CC1; CSCC(=[OH+])CC1CC1; 869.4
isopropyl: CSCC(=O)CC(C)C; CSCC(=[OH+])CC(C)C; 853.2
methoxycarbonyl: COC(=O)CC(=O)CSC; COC(=O)CC(=[OH+])CSC; 871.0
2-hydroxyethyl: CSCC(=O)CCCO; CSCC(=[OH+])CCCO; 875.1
fluoro: CSCC(=O)CF; CSCC(=[OH+])CF; 814.2
hydroxymethyl: CSCC(=O)CCO; CSCC(=[OH+])CCO; 879.5
methoxy: COCC(=O)CSC; COCC(=[OH+])CSC; 865.1
bromo: CSCC(=O)CBr; CSCC(=[OH+])CBr; 834.4
amino: CSCC(=O)CN; CSCC(=[OH+])CN; 886.4
trifluoromethyl: CSCC(=O)CC(F)(F)F; CSCC(=[OH+])CC(F)(F)F; 808.5
acetyl: CSCC(=O)CC(C)=O; CSCC(=[OH+])CC(C)=O; 859.5
formyl: CSCC(=O)CC=O; CSCC(=[OH+])CC=O; 859.2
tert-butyl: CSCC(=O)CC(C)(C)C; CSCC(=[OH+])CC(C)(C)C; 863.8
benzyl: CSCC(=O)CCc1ccccc1; CSCC(=[OH+])CCc1ccccc1; 872.7
methylsulfonyl: CSCC(=O)CS(C)(=O)=O; CSCC(=[OH+])CS(C)(=O)=O; 847.7
2-thienyl: CSCC(=O)Cc1cccs1; CSCC(=[OH+])Cc1cccs1; 864.9
acetoxy: CSCC(=O)COC(C)=O; CSCC(=[OH+])COC(C)=O; 866.2
ethynyl: C#CCC(=O)CSC; C#CCC(=[OH+])CSC; 847.8
vinyl: C=CCC(=O)CSC; C=CCC(=[OH+])CSC; 862.9
mercapto: CSCC(=O)CS; CSCC(=[OH+])CS; 850.3
4-aminophenyl: CSCC(=O)Cc1ccc(N)cc1; CSCC(=[OH+])Cc1ccc(N)cc1; 887.7
cyano: CSCC(=O)CC#N; CSCC(=[OH+])CC#N; 790.0
phenyl: CSCC(=O)Cc1ccccc1; CSCC(=[OH+])Cc1ccccc1; 871.1
nitro: CSCC(=O)C[N+](=O)[O-]; CSCC(=[OH+])C[N+](=O)[O-]; 823.1